Calculated bond dissociation enthalpies (isolated molecules, 298.15 K, ±0.02 eV)

C=CC(OC=N)[N+](=O)[O-]:

bond,radicals formed,bond dissociation enthalpy (eV)
C-C,[CH]=C (vinyl radical) + N=CO[CH][N+](=O)[O-],4.399
C-O,C=C[CH][N+](=O)[O-] + N=C[O],2.844
C-O,C=CC([O])[N+](=O)[O-] + [CH]=N,4.293
C-H,[CH]=CC(OC=N)[N+](=O)[O-] + [H] (hydrogen atom),4.879
C-H,C=[C]C(OC=N)[N+](=O)[O-] + [H] (hydrogen atom),4.828
C-H,C=C[C](OC=N)[N+](=O)[O-] + [H] (hydrogen atom),3.737
C-H,C=CC(O[C]=N)[N+](=O)[O-] + [H] (hydrogen atom),4.486
N-H,C=CC(OC=[N])[N+](=O)[O-] + [H] (hydrogen atom),4.391
C-N,C=C[CH]OC=N + O=[N+][O-],1.927

CC1CC(C(C)C)C(=O)O1:

bond,radicals formed,bond dissociation enthalpy (eV)
C-C,[CH3] (methyl radical) + CC(C)C1C[CH]OC1=O,3.907
C-C,CC1C[CH]C(=O)O1 + C[CH]C (isopropyl radical),3.618
C-C,C[CH]C1CC(C)OC1=O + [CH3] (methyl radical),3.828
C-H,[CH2]C1CC(C(C)C)C(=O)O1 + [H] (hydrogen atom),4.469
C-H,C[C]1CC(C(C)C)C(=O)O1 + [H] (hydrogen atom),4.157
C-H,CC1[CH]C(C(C)C)C(=O)O1 + [H] (hydrogen atom),4.286
C-H,CC1C[C](C(C)C)C(=O)O1 + [H] (hydrogen atom),3.978
C-H,C[C](C)C1CC(C)OC1=O + [H] (hydrogen atom),4.204
C-H,[CH2]C(C)C1CC(C)OC1=O + [H] (hydrogen atom),4.393

CS(=O)(=O)c1cc(C2CC2)[nH]n1:

bond,radicals formed,bond dissociation enthalpy (eV)
C-S,[CH3] (methyl radical) + O=[S](=O)c1cc(C2CC2)[nH]n1,3.169
C-S,C[S](=O)=O + [c]1cc(C2CC2)[nH]n1,3.696
C-C,CS(=O)(=O)c1c[c][nH]n1 + [CH]1CC1,5.260
C-H,[CH2]S(=O)(=O)c1cc(C2CC2)[nH]n1 + [H] (hydrogen atom),4.545
C-H,CS(=O)(=O)c1[c]c(C2CC2)[nH]n1 + [H] (hydrogen atom),5.312
C-H,CS(=O)(=O)c1cc([C]2CC2)[nH]n1 + [H] (hydrogen atom),4.276
C-H,CS(=O)(=O)c1cc(C2[CH]C2)[nH]n1 + [H] (hydrogen atom),4.717
N-H,CS(=O)(=O)C1=N[N]C(C2CC2)=C1 + [H] (hydrogen atom),4.482

Oc1cccc(F)n1:

bond,radicals formed,bond dissociation enthalpy (eV)
C-O,[OH] (hydroxyl radical) + Fc1ccc[c]n1,5.025
C-F,Oc1ccc[c]n1 + [F] (fluorine atom),5.508
O-H,[O]c1cccc(F)n1 + [H] (hydrogen atom),4.139
C-H,Oc1[c]ccc(F)n1 + [H] (hydrogen atom),5.048
C-H,Oc1c[c]cc(F)n1 + [H] (hydrogen atom),4.912
C-H,Oc1cc[c]c(F)n1 + [H] (hydrogen atom),5.062